**Reaction enthalpies from bond strengths, computed (gas phase, 298.15 K, bond dissociation enthalpies in kJ/mol, machine-learned potential, ±3 kJ/mol)**

O=C(CC(F)(F)F)OCc1ccccc1 + hydrogen chloride (Cl) -> O=C(OCc1ccccc1)C(Cl)C(F)(F)F + hydrogen ([H][H])
Broken: C-H in O=C(CC(F)(F)F)OCc1ccccc1 419.1, Cl-H in hydrogen chloride (Cl) 431.1
Formed: C-Cl in O=C(OCc1ccccc1)C(Cl)C(F)(F)F 317.6, H-H in hydrogen ([H][H]) 435.4
ΔH = 850.2 - 753.0 = 97.2 kJ/mol

COC(=O)C1CC(C#N)CCC1=O + ammonia (N) -> methylamine (CN) + N#CC1CCC(=O)C(C(=O)O)C1
Broken: C-O in COC(=O)C1CC(C#N)CCC1=O 377.1, N-H in ammonia (N) 448.6
Formed: C-N in methylamine (CN) 352.4, O-H in N#CC1CCC(=O)C(C(=O)O)C1 466.2
ΔH = 825.7 - 818.6 = 7.1 kJ/mol